Computed positions (Å), displacements from the relaxed shape (Å), forces (eV/Å, ±0.009) and work on the way back, half of force times distance (eV), distorted molecules. Atoms in the order of the SMILES, hydrogens last

**Cc1ccc(/C=C/O[Si](C)(C)C)cc1**

atom x y z dx dy dz Fx Fy Fz work
C1 -0.237 2.925 5.010 -0.035 -0.013 -0.033 1.912 0.624 1.769 0.067
C2 0.032 2.447 3.645 0.016 0.032 -0.007 -1.071 -2.205 0.927 0.047
C3 0.519 3.229 2.664 0.017 -0.012 0.023 0.680 1.630 -1.853 0.025
C4 0.664 2.762 1.362 -0.014 -0.001 0.014 0.054 -0.634 -0.030 0.000
C5 0.357 1.418 1.032 -0.016 -0.022 0.018 1.214 2.718 -2.745 0.064
C6 0.549 0.999 -0.391 -0.022 0.005 -0.024 0.086 -0.260 1.615 0.021
C7 0.165 -0.186 -0.852 0.032 -0.025 0.024 -0.238 -0.042 -1.809 0.025
O8 0.360 -0.510 -2.207 0.002 -0.009 -0.036 0.186 1.497 1.989 0.042
Si9 -0.060 -1.932 -2.835 0.007 0.041 -0.014 -0.313 -2.406 0.583 0.054
C10 0.490 -1.913 -4.567 0.023 -0.037 0.024 -0.530 1.403 -1.376 0.049
C11 0.845 -3.322 -1.903 0.021 0.002 0.001 -0.444 0.555 -0.645 0.004
C12 -1.920 -2.236 -2.658 -0.013 -0.034 0.010 0.615 1.569 -1.534 0.038
C13 -0.093 0.641 2.015 0.004 0.033 -0.022 -0.810 -1.733 2.438 0.057
C14 -0.260 1.120 3.315 0.015 0.030 -0.010 -0.526 -0.792 0.596 0.019
H15 0.536 3.677 5.313 -0.011 -0.007 0.009 -0.542 -0.467 -0.288 -0.003
H16 -0.155 2.141 5.782 0.001 0.006 0.006 -0.167 0.115 -0.521 0.001
H17 -1.166 3.420 5.153 0.015 0.009 0.022 -0.982 0.290 -0.170 0.008
H18 0.766 4.267 2.864 0.016 -0.003 -0.001 0.021 -0.060 0.045 0.000
H19 1.049 3.418 0.596 -0.006 -0.007 0.016 0.001 0.070 -0.061 0.001
H20 1.129 1.655 -1.001 0.029 -0.011 0.030 0.077 0.312 -0.461 0.008
H21 -0.421 -0.887 -0.271 0.008 -0.011 0.012 0.100 -0.096 -0.036 -0.001
H22 0.216 -2.823 -5.109 -0.033 -0.016 0.006 0.074 0.153 0.057 0.002
H23 1.557 -1.712 -4.689 0.018 -0.021 -0.027 -0.042 -0.241 0.172 0.000
H24 -0.016 -1.030 -5.071 0.034 0.038 0.038 0.416 -1.050 0.364 0.006
H25 0.606 -4.298 -2.335 0.010 0.003 -0.002 0.103 0.078 0.058 -0.001
H26 1.918 -3.169 -1.894 0.014 0.011 0.057 0.238 -0.038 -0.176 0.004
H27 0.529 -3.318 -0.878 -0.007 0.032 -0.026 -0.239 -0.147 0.641 0.010
H28 -2.208 -3.160 -3.130 0.012 -0.013 -0.016 -0.165 -0.441 0.016 -0.002
H29 -2.261 -2.169 -1.654 -0.036 0.042 -0.030 -0.273 -0.210 0.934 0.014
H30 -2.433 -1.408 -3.212 0.010 -0.010 -0.040 0.276 -0.627 0.349 0.002
H31 -0.280 -0.398 1.840 0.034 0.034 0.006 -0.196 -0.414 -0.059 0.011
H32 -0.658 0.414 4.093 -0.022 -0.007 -0.003 0.487 0.852 -0.789 0.007

Sum of the work: 0.580 eV. Energy above the relaxed shape: 0.576 eV

**COC(=O)CC(=O)/N=C\CC(=O)O**

atom x y z dx dy dz Fx Fy Fz work
C1 -3.830 -0.805 0.311 0.000 0.000 0.000 0.005 -0.001 0.006 0.000
O2 -3.008 0.285 0.757 0.000 0.000 0.000 -0.024 -0.049 -0.011 0.000
C3 -1.740 0.223 0.354 0.000 0.000 0.000 -0.028 0.175 0.038 0.000
O4 -1.282 -0.667 -0.319 0.000 0.000 0.000 0.018 -0.056 -0.031 0.000
C5 -0.957 1.422 0.831 0.000 0.000 0.000 -0.788 0.229 -0.548 0.000
C6 0.494 1.266 0.459 0.000 0.000 0.000 -3.048 3.588 -1.637 0.000
O7 1.016 1.948 -0.404 0.000 0.000 0.000 0.384 -0.100 -0.941 0.000
N8 1.068 0.556 1.350 -0.132 0.191 0.103 7.158 -9.204 -0.057 1.354
C9 1.862 -0.592 0.727 0.000 0.000 0.000 -2.807 4.650 2.486 0.000
C10 1.943 -0.950 -0.725 0.000 0.000 0.000 -0.444 0.311 0.472 0.000
C11 3.260 -0.435 -1.315 0.000 0.000 0.000 0.260 0.345 -0.046 0.000
O12 4.136 -1.170 -1.673 0.000 0.000 0.000 -0.098 -0.064 0.025 0.000
O13 3.370 0.892 -1.395 0.000 0.000 0.000 -0.025 -0.189 -0.018 0.000
H14 -4.821 -0.593 0.693 0.000 0.000 0.000 0.002 -0.006 0.000 0.000
H15 -3.834 -0.848 -0.775 0.000 0.000 0.000 -0.009 -0.005 0.000 0.000
H16 -3.453 -1.743 0.708 0.000 0.000 0.000 -0.007 0.005 -0.004 0.000
H17 -1.068 1.512 1.911 0.000 0.000 0.000 0.028 0.011 -0.058 0.000
H18 -1.357 2.317 0.360 0.000 0.000 0.000 -0.117 0.000 -0.018 0.000
H19 2.451 -1.198 1.410 0.000 0.000 0.000 -0.381 0.283 0.264 0.000
H20 1.101 -0.533 -1.272 0.000 0.000 0.000 0.000 0.034 -0.063 0.000
H21 1.950 -2.031 -0.835 0.000 0.000 0.000 0.002 -0.033 0.073 0.000
H22 2.568 1.335 -1.052 0.000 0.000 0.000 -0.080 0.075 0.067 0.000

Sum of the work: 1.354 eV. Energy above the relaxed shape: 1.671 eV

**COC/C=C/[C@@H](C=O)P(C)C**

atom x y z dx dy dz Fx Fy Fz work
C1 0.498 -1.703 -2.458 0.000 0.000 0.000 1.787 5.116 -2.197 0.000
O2 -0.614 -1.012 -2.978 0.000 0.000 0.000 -0.133 0.169 -0.090 0.000
C3 -1.604 -0.765 -1.993 0.000 0.000 0.000 0.012 -0.036 -0.042 0.000
C4 -1.210 0.307 -1.026 0.000 0.000 0.000 -0.011 -0.020 0.021 0.000
C5 -1.106 0.108 0.290 0.000 0.000 0.000 0.001 0.005 0.010 0.000
C6 -0.736 1.158 1.277 0.000 0.000 0.000 -0.004 -0.030 0.009 0.000
C7 -1.465 1.029 2.587 0.000 0.000 0.000 -0.007 -0.019 0.001 0.000
O8 -1.974 0.007 2.983 0.000 0.000 0.000 0.009 0.015 -0.002 0.000
P9 1.089 1.191 1.770 0.000 0.000 0.000 0.000 0.025 0.007 0.000
C10 1.425 -0.608 1.876 0.000 0.000 0.000 -0.008 -0.024 -0.029 0.000
C11 1.830 1.563 0.138 0.000 0.000 0.000 -0.021 0.011 -0.025 0.000
H12 0.235 -2.553 -2.089 0.036 0.116 -0.050 -1.750 -5.460 2.347 0.407
H13 1.006 -1.130 -1.677 0.000 0.000 0.000 0.060 0.101 -0.052 0.000
H14 1.186 -1.869 -3.282 0.000 0.000 0.000 0.028 0.102 -0.008 0.000
H15 -1.835 -1.689 -1.450 0.000 0.000 0.000 -0.020 0.005 0.019 0.000
H16 -2.492 -0.464 -2.549 0.000 0.000 0.000 0.013 -0.008 0.014 0.000
H17 -1.021 1.289 -1.448 0.000 0.000 0.000 0.007 0.022 -0.014 0.000
H18 -1.305 -0.876 0.700 0.000 0.000 0.000 0.001 0.013 -0.012 0.000
H19 -0.911 2.164 0.887 0.000 0.000 0.000 0.000 0.020 -0.012 0.000
H20 -1.465 1.939 3.211 0.000 0.000 0.000 -0.002 -0.002 0.002 0.000
H21 0.812 -1.049 2.662 0.000 0.000 0.000 -0.007 -0.003 0.005 0.000
H22 1.229 -1.126 0.936 0.000 0.000 0.000 0.003 0.015 0.024 0.000
H23 2.471 -0.744 2.146 0.000 0.000 0.000 0.018 -0.004 0.004 0.000
H24 1.441 0.917 -0.650 0.000 0.000 0.000 0.006 0.007 0.011 0.000
H25 1.641 2.604 -0.124 0.000 0.000 0.000 0.005 -0.017 0.004 0.000
H26 2.908 1.426 0.212 0.000 0.000 0.000 0.013 -0.001 0.003 0.000

Sum of the work: 0.407 eV. Energy above the relaxed shape: 0.357 eV

**CC(C)(C)C(=N)CC1CCC1**

atom x y z dx dy dz Fx Fy Fz work
C1 0.734 -3.034 0.840 0.000 0.000 0.000 -0.157 -3.342 -0.216 0.000
C2 0.807 -1.635 0.932 -0.007 -0.122 -0.007 0.389 7.238 0.559 0.445
C3 0.736 -1.112 2.416 0.000 0.000 0.000 -0.055 -1.049 -0.386 0.000
C4 2.157 -1.055 0.358 0.000 0.000 0.000 -0.325 -1.042 0.075 0.000
C5 -0.311 -0.838 0.153 0.000 0.000 0.000 0.236 -1.339 0.076 0.000
N6 -1.077 -1.423 -0.683 0.000 0.000 0.000 -0.149 0.183 -0.155 0.000
C7 -0.521 0.641 0.386 0.000 0.000 0.000 0.227 -0.099 0.182 0.000
C8 -1.283 1.333 -0.719 0.000 0.000 0.000 0.017 -0.038 -0.053 0.000
C9 -1.426 2.871 -0.651 0.000 0.000 0.000 -0.048 0.008 0.002 0.000
C10 -1.243 2.908 -2.185 0.000 0.000 0.000 0.025 -0.024 0.015 0.000
C11 -0.598 1.506 -2.092 0.000 0.000 0.000 -0.021 -0.003 -0.009 0.000
H12 -0.221 -3.408 1.208 0.000 0.000 0.000 -0.019 -0.152 -0.005 0.000
H13 0.874 -3.382 -0.184 0.000 0.000 0.000 -0.016 -0.134 -0.011 0.000
H14 1.526 -3.478 1.445 0.000 0.000 0.000 -0.014 -0.169 -0.026 0.000
H15 1.526 -1.615 2.974 0.000 0.000 0.000 0.003 0.024 0.151 0.000
H16 0.864 -0.039 2.551 0.000 0.000 0.000 0.020 -0.060 -0.349 0.000
H17 -0.223 -1.400 2.849 0.000 0.000 0.000 0.001 0.015 0.114 0.000
H18 2.288 0.022 0.438 0.000 0.000 0.000 -0.317 -0.074 0.135 0.000
H19 2.238 -1.333 -0.693 0.000 0.000 0.000 0.110 0.020 -0.048 0.000
H20 2.976 -1.531 0.903 0.000 0.000 0.000 0.102 0.031 -0.062 0.000
H21 -0.861 -2.416 -0.739 0.000 0.000 0.000 -0.032 -0.006 0.004 0.000
H22 -1.051 0.761 1.337 0.000 0.000 0.000 0.006 -0.004 -0.010 0.000
H23 0.445 1.135 0.521 0.000 0.000 0.000 -0.018 0.004 0.006 0.000
H24 -2.256 0.864 -0.856 0.000 0.000 0.000 -0.005 -0.002 -0.003 0.000
H25 -2.343 3.283 -0.232 0.000 0.000 0.000 0.024 -0.011 -0.001 0.000
H26 -0.570 3.318 -0.144 0.000 0.000 0.000 0.018 0.010 0.008 0.000
H27 -2.201 2.865 -2.698 0.000 0.000 0.000 -0.013 0.006 0.000 0.000
H28 -0.650 3.716 -2.606 0.000 0.000 0.000 -0.004 0.002 -0.001 0.000
H29 -0.826 0.777 -2.864 0.000 0.000 0.000 0.004 0.003 0.009 0.000
H30 0.485 1.579 -1.974 0.000 0.000 0.000 0.008 0.001 0.001 0.000

Sum of the work: 0.445 eV. Energy above the relaxed shape: 0.418 eV